One bond to hydrogen stretched or pressed: computed positions (Å) and forces (eV/Å, ±0.009); atoms in the order of the SMILES, hydrogens last

molecule                                bond    relaxed length (Å)  length (Å)  force on H, away from its neighbour (eV/Å)  energy above the relaxed shape (eV)
C[C@H]1[C@@H]2[C@@H](Cc3ccccc3)[C@H]12  C1–H13  1.089               1.199       -2.636                                      0.159
O=C(Cc1cccs1)[C@@H](O)c1cccs1           C3–H17  1.089               0.958       6.412                                       0.369
CS[C@@H]1CC[C@@H](F)C1=O                C5–H17  1.088               0.957       6.489                                       0.373
C[Si](C)(C)CC=C=CC1CCC1                 C1–H14  1.091               1.201       -2.627                                      0.159
FC(F)/C=C/C=C/C=C/Cl                    C9–H17  1.080               1.404       -4.771                                      1.046
N#CC/C=C/Cc1ccc(C#N)cc1                 C3–H15  1.092               1.200       -2.596                                      0.157

# C[C@H]1[C@@H]2[C@@H](Cc3ccccc3)[C@H]12

atom x y z Fx Fy Fz
C1 2.507 -1.655 1.957 -0.366 -1.050 2.048
C2 1.925 -0.267 1.985 -0.010 -0.040 0.103
C3 1.541 0.373 0.692 0.006 -0.023 -0.042
C4 0.519 1.332 1.205 -0.005 -0.019 -0.019
C5 -0.556 1.880 0.282 0.025 -0.011 -0.005
C6 -1.061 0.896 -0.737 -0.007 0.015 -0.009
C7 -2.134 0.055 -0.445 0.010 0.004 0.008
C8 -2.582 -0.879 -1.372 -0.009 -0.011 -0.001
C9 -1.961 -0.984 -2.612 -0.010 -0.021 -0.028
C10 -0.894 -0.145 -2.918 -0.005 0.009 0.014
C11 -0.451 0.787 -1.987 -0.002 -0.011 0.016
C12 0.480 -0.091 1.653 0.005 0.027 0.004
H13 2.320 -2.219 2.998 0.422 1.227 -2.295
H14 3.582 -1.623 1.780 -0.023 -0.048 0.101
H15 2.049 -2.244 1.164 -0.033 -0.060 0.068
H16 2.334 0.388 2.753 0.000 -0.015 -0.007
H17 1.688 0.007 -0.309 -0.007 0.007 0.020
H18 0.862 2.063 1.936 0.005 0.009 0.014
H19 -1.389 2.226 0.896 -0.014 0.003 0.003
H20 -0.154 2.757 -0.228 -0.003 -0.003 0.002
H21 -2.624 0.137 0.517 -0.003 -0.002 0.005
H22 -3.417 -1.522 -1.129 0.004 0.006 -0.002
H23 -2.309 -1.707 -3.336 0.009 0.015 0.016
H24 -0.411 -0.214 -3.882 0.005 -0.006 -0.016
H25 0.377 1.441 -2.231 0.004 0.006 -0.001
H26 -0.261 -0.845 1.457 0.000 -0.011 0.001

# O=C(Cc1cccs1)[C@@H](O)c1cccs1

atom x y z Fx Fy Fz
O1 -0.915 2.310 1.628 -0.009 0.012 -0.040
C2 -1.196 1.373 0.913 0.083 0.075 0.120
C3 -1.302 -0.037 1.445 3.468 3.389 3.688
C4 0.075 -0.633 1.557 0.032 0.103 0.077
C5 1.146 -0.137 2.250 0.030 -0.008 0.005
C6 2.309 -0.940 2.105 -0.016 0.032 0.011
C7 2.098 -2.026 1.304 0.033 -0.035 -0.006
S8 0.492 -2.071 0.722 -0.018 -0.030 -0.029
C9 -1.451 1.618 -0.575 0.000 0.003 -0.009
O10 -1.202 2.962 -0.876 -0.012 -0.020 -0.018
C11 -0.654 0.693 -1.443 0.001 -0.003 0.018
C12 -1.117 -0.375 -2.160 0.003 0.018 0.010
C13 -0.083 -1.072 -2.840 -0.009 -0.025 -0.007
C14 1.142 -0.512 -2.620 0.039 0.003 -0.009
S15 1.050 0.855 -1.597 -0.013 -0.001 -0.001
H16 -1.772 0.014 2.427 0.059 0.057 0.045
H17 -1.846 -0.573 0.867 -3.639 -3.585 -3.876
H18 1.099 0.775 2.825 -0.003 -0.010 -0.005
H19 3.256 -0.721 2.572 0.013 -0.005 0.002
H20 2.797 -2.798 1.030 -0.021 0.016 0.003
H21 -2.510 1.372 -0.739 0.004 0.005 -0.004
H22 -1.029 3.392 -0.026 0.001 0.000 0.019
H23 -2.163 -0.640 -2.205 -0.013 -0.007 -0.003
H24 -0.241 -1.936 -3.467 0.001 0.008 0.004
H25 2.094 -0.820 -3.020 -0.015 0.005 0.005

# CS[C@@H]1CC[C@@H](F)C1=O

atom x y z Fx Fy Fz
C1 1.324 2.360 0.845 0.007 0.011 -0.014
S2 0.133 1.130 1.397 -0.007 -0.008 0.011
C3 -0.543 0.590 -0.203 -0.025 0.005 -0.015
C4 -1.590 -0.493 0.051 0.070 0.068 0.030
C5 -0.762 -1.764 0.304 3.252 5.210 0.912
C6 0.396 -1.658 -0.667 0.022 0.134 0.052
F7 0.021 -2.183 -1.901 -0.020 -0.021 0.007
C8 0.584 -0.147 -0.902 -0.019 -0.039 0.028
O9 1.467 0.342 -1.559 0.037 0.026 -0.029
H10 1.802 2.744 1.743 0.005 -0.003 -0.001
H11 2.070 1.915 0.193 -0.004 0.004 0.004
H12 0.820 3.174 0.330 0.000 -0.004 0.002
H13 -0.890 1.453 -0.767 0.003 0.002 0.003
H14 -2.197 -0.616 -0.846 -0.011 -0.009 -0.014
H15 -2.252 -0.247 0.879 -0.004 0.004 0.000
H16 -0.375 -1.769 1.322 0.049 0.089 0.012
H17 -1.254 -2.572 0.161 -3.367 -5.459 -0.985
H18 1.315 -2.150 -0.361 0.014 -0.010 -0.003

# C[Si](C)(C)CC=C=CC1CCC1

atom x y z Fx Fy Fz
C1 3.131 -2.365 0.589 0.711 -1.122 -1.929
Si2 2.013 -0.940 0.126 0.014 -0.047 -0.114
C3 0.527 -1.597 -0.797 0.029 -0.007 0.024
C4 2.940 0.276 -0.947 -0.016 0.021 0.010
C5 1.443 -0.082 1.705 -0.016 -0.006 -0.002
C6 0.774 1.242 1.450 0.027 0.010 -0.012
C7 -0.520 1.447 1.462 -0.021 0.004 0.006
C8 -1.817 1.640 1.467 0.023 -0.008 0.001
C9 -2.694 1.458 0.264 0.013 -0.008 -0.029
C10 -3.183 0.026 -0.097 -0.024 0.009 0.026
C11 -3.008 0.391 -1.586 -0.013 0.006 -0.030
C12 -2.075 1.541 -1.148 -0.022 0.002 0.011
H13 4.015 -2.016 1.125 0.043 -0.052 -0.075
H14 3.505 -2.952 -0.390 -0.808 1.273 2.151
H15 2.613 -3.082 1.228 0.032 -0.058 -0.076
H16 0.840 -2.137 -1.692 -0.001 0.003 -0.004
H17 -0.046 -2.287 -0.176 -0.003 -0.008 0.003
H18 -0.141 -0.795 -1.108 -0.020 0.023 -0.005
H19 3.818 0.672 -0.433 0.000 0.001 0.000
H20 2.304 1.120 -1.222 0.008 -0.012 0.004
H21 3.280 -0.198 -1.868 0.005 -0.008 -0.002
H22 2.309 0.068 2.354 0.018 0.001 0.014
H23 0.758 -0.751 2.231 -0.004 -0.003 0.008
H24 1.422 2.084 1.220 -0.011 -0.011 0.006
H25 -2.294 1.922 2.401 -0.006 0.001 0.006
H26 -3.552 2.128 0.334 -0.009 0.006 0.003
H27 -4.169 -0.277 0.249 0.010 0.002 -0.006
H28 -2.445 -0.708 0.221 0.015 -0.010 0.002
H29 -3.934 0.771 -2.015 0.019 -0.007 0.009
H30 -2.598 -0.371 -2.247 -0.003 0.005 0.008
H31 -1.032 1.228 -1.123 0.009 -0.002 -0.004
H32 -2.148 2.492 -1.671 0.004 0.000 0.001

# FC(F)/C=C/C=C/C=C/Cl

atom x y z Fx Fy Fz
F1 -3.513 1.319 -2.261 -0.006 -0.002 0.001
C2 -2.166 1.515 -2.316 -0.006 -0.022 -0.023
F3 -1.987 2.806 -2.712 0.005 0.012 -0.002
C4 -1.556 1.293 -0.984 0.002 0.001 0.012
C5 -0.602 0.375 -0.789 0.019 -0.021 0.011
C6 0.026 0.119 0.489 -0.030 0.032 -0.008
C7 0.985 -0.810 0.663 -0.016 0.017 -0.026
C8 1.618 -1.070 1.935 0.062 -0.175 -0.349
C9 2.571 -1.996 2.079 1.620 -2.546 -2.988
Cl10 3.332 -2.316 3.586 -0.035 -0.036 -0.243
H11 -1.761 0.864 -3.090 -0.001 0.009 0.012
H12 -1.928 1.913 -0.178 0.002 0.004 0.000
H13 -0.264 -0.224 -1.629 -0.004 0.005 -0.005
H14 -0.303 0.713 1.335 -0.005 0.004 0.007
H15 1.310 -1.400 -0.188 0.016 -0.007 0.028
H16 1.304 -0.491 2.794 0.041 -0.027 0.043
H17 3.042 -2.793 1.023 -1.661 2.749 3.529

# N#CC/C=C/Cc1ccc(C#N)cc1

atom x y z Fx Fy Fz
N1 -4.073 -2.779 -1.921 0.000 0.004 0.005
C2 -3.388 -1.854 -2.031 0.070 0.029 -0.078
C3 -2.506 -0.693 -2.141 1.025 -0.068 -2.046
C4 -1.469 -0.627 -1.052 0.009 0.006 -0.114
C5 -1.337 -1.520 -0.075 0.026 0.016 -0.006
C6 -0.304 -1.466 1.019 0.010 -0.012 0.022
C7 0.616 -0.282 0.944 0.007 -0.002 0.002
C8 0.285 0.916 1.576 -0.029 -0.020 0.002
C9 1.111 2.025 1.482 0.029 0.010 -0.017
C10 2.292 1.944 0.742 -0.016 0.007 0.015
C11 3.151 3.088 0.638 0.037 0.058 -0.009
N12 3.843 4.013 0.550 -0.035 -0.053 0.008
C13 2.638 0.752 0.105 0.036 0.007 -0.020
C14 1.801 -0.349 0.210 -0.023 -0.020 -0.003
H15 -1.977 -0.726 -3.218 -1.162 0.066 2.321
H16 -3.125 0.207 -2.128 0.067 -0.027 -0.096
H17 -0.805 0.227 -1.111 -0.003 -0.005 0.012
H18 -2.012 -2.368 -0.036 -0.021 -0.028 -0.003
H19 -0.819 -1.470 1.982 0.003 0.001 -0.004
H20 0.282 -2.389 0.988 -0.016 0.014 -0.005
H21 -0.632 0.979 2.149 0.006 -0.002 -0.002
H22 0.851 2.950 1.976 -0.002 0.011 0.006
H23 3.556 0.696 -0.462 -0.015 -0.001 0.010
H24 2.069 -1.273 -0.285 -0.002 0.004 0.004